# Reaction enthalpies from bond strengths (computed, isolated molecules, 298.15 K, bond dissociation enthalpies in kcal/mol, ±0.6 kcal/mol)

COC(=O)C(=N)C[Si](C)(C)C + CCl (chloromethane) -> CN=C(C[Si](C)(C)C)C(=O)OC + Cl (hydrogen chloride): ΔH -0.1 kcal/mol
  broken: N-H in COC(=O)C(=N)C[Si](C)(C)C 92.8, C-Cl in CCl (chloromethane) 83.6
  formed: N-C in CN=C(C[Si](C)(C)C)C(=O)OC 73.5, H-Cl in Cl (hydrogen chloride) 103.0

CCc1cccc(OCC2CC2)c1 + CCl (chloromethane) -> Cc1cccc(OCC2CC2)c1 + CCCl (chloroethane): ΔH -2.1 kcal/mol
  broken: C-C in CCc1cccc(OCC2CC2)c1 101.9, C-Cl in CCl (chloromethane) 83.6
  formed: C-C in Cc1cccc(OCC2CC2)c1 102.9, C-Cl in CCCl (chloroethane) 84.7